Electron affinities of radicals, calculated (gas phase, 298.15 K, from a machine-learned potential, ±0.017 eV):

| radical | anion | electron affinity (eV) |
| --- | --- | --- |
| [CH2]C(=O)CCl | [CH2-]C(=O)CCl | 2.213 |
| CC(=O)[CH]Cl | CC(=O)[CH-]Cl | 1.982 |
| [CH2]C(=O)CF | [CH2-]C(=O)CF | 2.081 |
| CC(=O)[CH]F | CC(=O)[CH-]F | 1.695 |
| [CH2]C(=O)CN | [CH2-]C(=O)CN | 1.978 |
| CC(=O)C[NH] | CC(=O)C[NH-] | 1.209 |
| [CH2]C(=O)Cc1ccc(C#N)cc1 | [CH2-]C(=O)Cc1ccc(C#N)cc1 | 2.421 |
| [CH2]C(=O)F | [CH2-]C(=O)F | 2.200 |